**Bond lengths and angles, calculated (isolated molecules, atoms numbered as in the SMILES, hydrogens last)**

**CC(=O)Nc1c(Br)ncnc1CN[C@@H]1CC[C@@H]2CCCC[C@@H]21**

bond,length (Å)
C1-C2,1.508
C2=O3,1.211
C2-N4,1.380
N4-C5,1.401
C5:C6,1.396
C6-Br7,1.878
C6:N8,1.320
N8:C9,1.332
C9:N10,1.330
N10:C11,1.335
C11-C12,1.503
C12-N13,1.464
N13-C14,1.466
C14-C15,1.545
C15-C16,1.534
C16-C17,1.527
C17-C18,1.526
C18-C19,1.524
C19-C20,1.524
C20-C21,1.529
C21-C22,1.531
C11:C5,1.398
C22-C14,1.553
C22-C17,1.537

angle,value (degrees)
C1-C2-O3,123.5
C1-C2-N4,113.9
O3-C2-N4,122.6
C2-N4-C5,122.0
N4-C5-C6,123.9
N4-C5-C11,120.2
C6-C5-C11,115.8
C5-C6-Br7,120.7
C5-C6-N8,122.7
Br7-C6-N8,116.6
C6-N8-C9,116.4
N8-C9-N10,126.7
C9-N10-C11,116.3
N10-C11-C12,117.6

**CC(=O)Nc1c(Br)ncnc1CN[C@@H]1CC[C@H]2CCCC[C@@H]21**

bond,length (Å)
C1-C2,1.507
C2=O3,1.212
C2-N4,1.379
N4-C5,1.399
C5:C6,1.397
C6-Br7,1.879
C6:N8,1.320
N8:C9,1.332
C9:N10,1.329
N10:C11,1.335
C11-C12,1.510
C12-N13,1.465
N13-C14,1.468
C14-C15,1.535
C15-C16,1.549
C16-C17,1.537
C17-C18,1.518
C18-C19,1.530
C19-C20,1.530
C20-C21,1.532
C21-C22,1.518
C11:C5,1.399
C22-C14,1.528
C22-C17,1.529

angle,value (degrees)
C1-C2-O3,123.4
C1-C2-N4,113.6
O3-C2-N4,123.0
C2-N4-C5,122.3
N4-C5-C6,123.7
N4-C5-C11,120.6
C6-C5-C11,115.6
C5-C6-Br7,120.5
C5-C6-N8,122.9
Br7-C6-N8,116.6
C6-N8-C9,116.2
N8-C9-N10,126.6
C9-N10-C11,116.6
N10-C11-C12,116.3

**O=C(Nc1nc(NS(=O)(=O)c2csnn2)n[nH]1)c1cnn[nH]1**

bond,length (Å)
O1=C2,1.221
C2-N3,1.362
N3-C4,1.381
C4:N5,1.317
N5:C6,1.359
C6-N7,1.388
N7-S8,1.640
S8=O9,1.420
S8=O10,1.418
S8-C11,1.756
C11:C12,1.367
C12:S13,1.681
S13:N14,1.691
N14:N15,1.283
C6:N16,1.316
N16:N17,1.366
C2-C18,1.467
C18:C19,1.376
C19:N20,1.357
N20:N21,1.308
N21:N22,1.329
N17:C4,1.333
N22:C18,1.350
N15:C11,1.362

angle,value (degrees)
O1-C2-N3,122.9
O1-C2-C18,121.4
N3-C2-C18,115.6
C2-N3-C4,123.8
N3-C4-N5,123.2
N3-C4-N17,125.2
N5-C4-N17,111.6
C4-N5-C6,101.2
N5-C6-N7,119.5
N5-C6-N16,116.5
N7-C6-N16,124.0
C6-N7-S8,124.1
N7-S8-O9,104.4
N7-S8-O10,109.4

**CP(C)/C(Cc1ccc([N+](=O)[O-])cc1)=N/O**

bond,length (Å)
C1-P2,1.840
P2-C3,1.828
P2-C4,1.829
C4-C5,1.510
C5-C6,1.511
C6:C7,1.395
C7:C8,1.388
C8:C9,1.385
C9-N10,1.467
N10=O11,1.222
N10-O12,1.222
C9:C13,1.387
C13:C14,1.387
C4=N15,1.280
N15-O16,1.414
C14:C6,1.397

angle,value (degrees)
C1-P2-C3,100.1
C1-P2-C4,99.3
C3-P2-C4,101.1
P2-C4-C5,118.1
P2-C4-N15,117.3
C5-C4-N15,124.4
C4-C5-C6,113.2
C5-C6-C7,119.9
C5-C6-C14,121.0
C7-C6-C14,119.0
C6-C7-C8,121.1
C7-C8-C9,118.3
C8-C9-N10,118.9
C8-C9-C13,122.2